Geometry, calculated (gas phase, Å, at the energy minimum)

20
C7H9NO3
C -0.747 -1.538 0.087
C 2.547 -0.132 2.133
H -0.414 3.435 0.015
N -1.704 -1.182 -2.170
H 2.268 0.692 2.786
H 1.011 2.397 -0.233
H 0.080 2.933 -1.627
H 3.311 0.220 1.443
H -2.652 -2.669 -2.745
C 0.423 -1.050 0.810
O -0.446 0.462 -1.351
H -1.634 -1.471 0.719
O -1.746 1.245 0.312
H -0.627 -2.587 -0.181
C 0.008 2.636 -0.584
O -2.180 -2.480 -1.932
H 2.982 -0.919 2.746
C -0.842 1.415 -0.454
C -1.022 -0.775 -1.179
C 1.384 -0.632 1.405
SMILES: CC#CC/C(=N\O)OC(C)=O

46
C14H27N2PS2
C -0.938 2.696 0.797
H 0.561 -0.817 -0.340
C -2.900 -0.169 -2.911
H -1.387 0.845 -4.185
C 1.471 1.343 1.195
C 2.604 -2.787 0.010
C 1.002 -1.699 2.333
H 2.047 0.664 3.167
H 3.355 0.805 2.003
H 1.431 -4.599 0.127
H 1.801 -0.718 -1.577
C -1.486 0.428 -3.185
H -4.495 1.320 0.904
H 3.565 -0.898 0.148
C 1.720 0.988 -0.270
S -0.294 1.233 1.654
H -3.962 1.369 -2.106
H -0.252 2.959 -0.008
H 2.778 -2.893 -1.065
C -3.533 1.621 1.315
C 2.289 -1.037 1.843
H -0.985 3.537 1.490
H 0.466 -3.151 -0.132
H -3.572 -0.080 -3.761
H -3.709 2.296 2.153
H 3.104 -1.490 2.416
N -1.292 1.480 -2.173
H 0.125 -1.322 1.808
H -3.007 0.735 1.669
H 1.038 1.535 -0.922
H -2.821 -1.224 -2.650
C 1.594 -0.508 -0.525
P -2.597 2.506 0.012
H 0.857 -1.498 3.395
H 3.447 -3.252 0.525
H -0.720 -0.336 -3.057
C 2.564 -1.297 0.354
H 1.746 2.385 1.371
S 1.038 -3.498 2.167
H -1.625 2.359 -2.560
H 2.739 1.306 -0.520
C 2.320 0.471 2.127
N -3.435 0.574 -1.758
H -1.769 0.273 -0.550
C 1.340 -3.546 0.387
C -2.228 1.092 -1.112
SMILES: C[P@@](CS[C@@H]1CC[C@@H]2CCSC[C@@H]2C1)C1NCCN1

46
C14H27N2PS2
C 0.250 -0.501 -3.404
H 2.155 -0.928 -1.351
H 0.880 -1.901 2.815
C 0.904 -0.541 4.328
H -1.698 1.998 -1.200
H 0.295 1.560 4.240
H -1.487 -1.787 -3.194
C -1.908 0.122 -2.290
N 0.103 0.624 2.367
S 2.507 1.712 0.043
C -2.364 -0.091 0.526
H -3.181 -0.023 1.248
C 0.254 1.056 -1.410
C 0.952 2.222 -0.731
C 0.839 0.846 3.622
C -0.950 -1.029 -2.623
C 1.087 0.492 -2.568
H 4.192 0.459 -1.001
H -1.525 -0.338 3.237
H 0.391 -0.504 5.288
H -3.065 -2.191 2.422
H 3.564 1.682 -2.103
H -1.845 0.867 0.541
H 0.790 0.422 1.643
C -1.138 1.406 -1.925
H -1.035 2.030 -2.818
S -3.178 -0.347 -1.067
H 0.879 -1.330 -3.732
H 1.922 -0.882 4.501
H 1.821 1.261 3.405
C 2.385 -0.122 -2.054
P -1.184 -1.412 1.056
H -1.823 -3.441 2.208
H 0.344 2.613 0.087
N 0.198 -1.482 3.440
H -0.110 -0.009 -4.311
H -2.523 0.322 -3.170
H 0.156 0.266 -0.659
H -2.931 -3.064 0.879
H 1.357 1.340 -3.210
C -0.650 -0.605 2.630
H 2.933 -0.564 -2.891
C -2.370 -2.642 1.712
C 3.278 0.912 -1.384
H 1.143 3.034 -1.438
H -0.613 -1.511 -1.704
SMILES: C[P@@](CS[C@@H]1CC[C@@H]2CCSC[C@H]2C1)C1NCCN1

27
C8H10N5OPS2
C -3.599 0.664 3.685
H 1.661 -2.951 -2.233
C -2.515 0.469 2.740
C -1.963 1.514 2.107
S 1.087 1.891 -0.768
C 0.619 0.377 -0.128
N -4.084 1.923 3.971
H -1.232 -0.456 0.504
H 2.672 -3.157 -3.667
H 1.382 -1.934 -3.664
C 2.190 -0.105 -1.555
N 1.299 -0.613 -0.638
C 2.141 -2.428 -3.057
C 3.738 -0.237 -3.860
C -0.445 0.190 0.899
H -2.195 -0.549 2.586
H 2.833 0.105 -4.359
H 4.330 0.629 -3.571
N -4.175 -0.345 4.314
N -5.044 1.880 4.830
S -5.320 0.302 5.256
H -0.022 -0.279 1.791
O -0.962 1.471 1.209
N 2.215 1.197 -1.753
H -2.299 2.526 2.278
H 4.327 -0.847 -4.545
P 3.363 -1.239 -2.375
SMILES: CP(C)c1nsc(CO/C=C/c2nnsn2)n1

57
C17H33ClNOPS2Si
C 2.827 5.481 0.608
S 2.637 4.690 -2.049
C -0.092 -5.508 2.301
C 0.658 -2.228 1.533
C -0.669 -2.957 1.386
Si -1.219 -1.116 -1.631
H -3.064 -5.521 2.731
H 4.398 5.679 -0.873
H 1.938 1.677 -1.984
H -2.522 -2.132 0.561
C -0.926 0.633 0.661
H -2.180 -3.425 -1.356
H -3.638 -0.614 -1.334
H -3.493 -3.878 2.259
C 0.129 -0.502 -2.776
H 0.685 -1.705 2.497
Cl -2.260 -1.083 2.607
H -1.988 0.891 0.676
C 3.641 4.959 -0.567
C -0.216 1.674 -0.180
H 0.031 0.551 -3.037
H -0.564 0.742 1.685
H 0.097 -1.071 -3.708
C 1.907 2.244 -1.051
H 2.920 2.307 -0.659
H -0.340 -6.357 2.938
H 0.962 -5.276 2.456
C 0.716 4.293 -0.104
H -1.695 -3.079 -3.011
H -0.245 -5.790 1.258
H -2.775 0.821 -1.876
C -0.762 -0.825 0.208
C -2.845 -0.261 -1.997
H 2.393 6.446 0.339
H -0.470 -3.474 -1.809
C -1.411 -2.948 -1.965
P -1.127 -4.067 2.794
H 2.132 3.560 1.339
C -2.742 -4.659 2.147
H -3.163 -0.459 -3.023
H 0.586 3.584 -2.114
H 1.514 -2.899 1.476
C -1.620 -1.803 1.070
H 3.498 5.649 1.454
H 1.268 -0.550 0.474
O 1.176 1.521 -0.062
C 1.716 4.520 1.026
H 0.308 5.256 -0.414
H -0.615 -3.569 0.480
H 1.108 -0.663 -2.322
H -2.677 -4.953 1.097
H -0.505 1.603 -1.232
N 0.632 -1.331 0.379
S -0.735 3.321 0.436
H 1.182 4.924 1.887
C 1.344 3.640 -1.331
H 4.157 4.036 -0.297
SMILES: CP(C)[C@@H]1CN[C@@](C[C@@H]2OC[C@@H]3SCCC[C@@H]3S2)([Si](C)(C)C)[C@@H]1Cl